Computed positions (bohr), relaxed molecules. Atoms in the order of the SMILES, hydrogens last

## CC(C)(C)[C@H]1C[C@@H]1c1ccc(N)cc1

C1: at (-0.525, 2.269, 5.737)
C2: at (1.136, 3.013, 3.499)
C3: at (-0.137, 5.170, 2.062)
C4: at (3.706, 3.887, 4.486)
C5: at (1.572, 0.850, 1.659)
C6: at (2.107, -1.805, 2.478)
C7: at (-0.351, -1.189, 1.150)
C8: at (-0.870, -2.087, -1.454)
C9: at (-3.326, -2.735, -2.154)
C10: at (-3.889, -3.588, -4.572)
C11: at (-1.993, -3.814, -6.384)
N12: at (-2.519, -4.796, -8.786)
C13: at (0.472, -3.166, -5.705)
C14: at (1.017, -2.321, -3.283)
H15: at (-0.678, 3.862, 7.037)
H16: at (0.265, 0.684, 6.789)
H17: at (-2.433, 1.774, 5.137)
H18: at (-0.456, 6.789, 3.299)
H19: at (1.037, 5.790, 0.485)
H20: at (-1.955, 4.564, 1.303)
H21: at (4.638, 2.372, 5.527)
H22: at (3.496, 5.507, 5.744)
H23: at (4.938, 4.442, 2.927)
H24: at (2.599, 1.445, -0.013)
H25: at (3.488, -2.878, 1.424)
H26: at (2.002, -2.258, 4.466)
H27: at (-1.998, -1.180, 2.359)
H28: at (-4.831, -2.578, -0.778)
H29: at (-5.814, -4.092, -5.052)
H30: at (-4.316, -4.525, -9.348)
H31: at (-1.299, -4.229, -10.132)
H32: at (1.974, -3.337, -7.085)
H33: at (2.954, -1.840, -2.827)

Aromatic bonds: C8:C9, C8:C14, C9:C10, C10:C11, C11:C13, C13:C14

## C=CC[C@H]1CC[C@H]1c1ccc(OC)cc1

C1: at (0.873, 7.620, 3.721)
C2: at (1.127, 6.630, 1.422)
C3: at (0.817, 3.890, 0.803)
C4: at (3.279, 2.741, -0.155)
C5: at (5.249, 2.329, 1.964)
C6: at (4.313, -0.425, 2.212)
C7: at (3.192, -0.193, -0.469)
C8: at (0.755, -1.466, -1.145)
C9: at (-0.361, -3.271, 0.394)
C10: at (-2.626, -4.455, -0.269)
C11: at (-3.813, -3.807, -2.519)
O12: at (-6.024, -4.823, -3.352)
C13: at (-7.132, -6.712, -1.823)
C14: at (-2.721, -1.991, -4.095)
C15: at (-0.472, -0.853, -3.411)
H16: at (0.373, 6.455, 5.326)
H17: at (1.146, 9.616, 4.059)
H18: at (1.637, 7.860, -0.139)
H19: at (0.159, 2.868, 2.472)
H20: at (-0.638, 3.660, -0.646)
H21: at (3.935, 3.786, -1.808)
H22: at (7.173, 2.413, 1.240)
H23: at (5.093, 3.549, 3.612)
H24: at (5.708, -1.899, 2.538)
H25: at (2.835, -0.579, 3.637)
H26: at (4.642, -0.723, -1.841)
H27: at (0.540, -3.799, 2.150)
H28: at (-3.423, -5.856, 0.981)
H29: at (-5.866, -8.323, -1.596)
H30: at (-7.631, -5.970, 0.037)
H31: at (-8.832, -7.307, -2.800)
H32: at (-3.668, -1.513, -5.838)
H33: at (0.358, 0.545, -4.656)

Double bond: C1=C2
Aromatic bonds: C8:C9, C8:C15, C9:C10, C10:C11, C11:C14, C14:C15